Deprotonation enthalpies of CC(=O)NCNC(=O)C(N)Br (computed, isolated molecules, 298.15 K, ±2 kJ/mol)

{"ion_formed": "CC(=O)NC[N-]C(=O)C(N)Br", "atom": "N", "deprotonation_enthalpy_kj_per_mol": 1419}
{"ion_formed": "CC(=O)[N-]CNC(=O)C(N)Br", "atom": "N", "deprotonation_enthalpy_kj_per_mol": 1445}
{"ion_formed": "CC(=O)NCNC(=O)[C-](N)Br", "atom": "C", "deprotonation_enthalpy_kj_per_mol": 1509}
{"ion_formed": "[CH2-]C(=O)NCNC(=O)C(N)Br", "atom": "C", "deprotonation_enthalpy_kj_per_mol": 1517}